Conformers, computed (gas phase, atoms numbered as in the SMILES, hydrogens last, from a machine-learned potential, ±0.1 kcal/mol)

C1C[C@H]2CC[C@H](CCC[C@]34CCCC[C@@H]3SCC4)[C@@H]2C1

conformer,shape,energy above the lowest (kcal/mol)
1,C5-C6-C7-C8 164°; C6-C7-C8-C9 175°; C7-C8-C9-C10 -175°; C8-C9-C10-C11 -57°; C9 on C10 axial; C18 on C10 equatorial; S16 on C15 equatorial,0.00
2,C5-C6-C7-C8 67°; C6-C7-C8-C9 180°; C7-C8-C9-C10 -180°; C8-C9-C10-C11 -64°; C9 on C10 axial; C18 on C10 equatorial; S16 on C15 equatorial,0.10
3,C5-C6-C7-C8 169°; C6-C7-C8-C9 -65°; C7-C8-C9-C10 -173°; C8-C9-C10-C11 -55°; C9 on C10 axial; C18 on C10 equatorial; S16 on C15 equatorial,0.71
4,C5-C6-C7-C8 82°; C6-C7-C8-C9 -65°; C7-C8-C9-C10 -174°; C8-C9-C10-C11 -58°; C9 on C10 axial; C18 on C10 equatorial; S16 on C15 equatorial,1.76
5,C5-C6-C7-C8 165°; C6-C7-C8-C9 -167°; C7-C8-C9-C10 -64°; C8-C9-C10-C11 -43°; C9 on C10 axial; C18 on C10 equatorial; S16 on C15 equatorial,2.02

C1C[C@H]2CC[C@H](CCC[C@@]34CCCC[C@@H]3SCC4)[C@H]2C1

conformer,shape,energy above the lowest (kcal/mol)
1,C5-C6-C7-C8 178°; C6-C7-C8-C9 -179°; C7-C8-C9-C10 -179°; C8-C9-C10-C11 62°; C9 on C10 equatorial; C18 on C10 axial; S16 on C15 equatorial,0.00
2,C5-C6-C7-C8 178°; C6-C7-C8-C9 -176°; C7-C8-C9-C10 -176°; C8-C9-C10-C11 -62°; C9 on C10 equatorial; C18 on C10 axial; S16 on C15 equatorial,0.48
3,C5-C6-C7-C8 -55°; C6-C7-C8-C9 -178°; C7-C8-C9-C10 -179°; C8-C9-C10-C11 62°; C9 on C10 equatorial; C18 on C10 axial; S16 on C15 equatorial,1.25
4,C5-C6-C7-C8 60°; C6-C7-C8-C9 64°; C7-C8-C9-C10 178°; C8-C9-C10-C11 64°; C9 on C10 equatorial; C18 on C10 axial; S16 on C15 equatorial,1.70
5,C5-C6-C7-C8 -59°; C6-C7-C8-C9 -176°; C7-C8-C9-C10 171°; C8-C9-C10-C11 53°; C9 on C10 axial; C18 on C10 equatorial; S16 on C15 axial,1.80

C1C[C@H]2CC[C@H](CO[C@H]3CC[C@H]4CCC[C@@H]4C3)C[C@H]2C1

conformer,shape,energy above the lowest (kcal/mol)
1,C5-C6-C7-O8 173°; C6-C7-O8-C9 167°; C7-O8-C9-C10 65°; C2 on C3 equatorial; C7 on C6 equatorial; C20 on C19 axial; O8 on C9 axial; C13 on C12 equatorial; C15 on C16 equatorial,0.00
2,C5-C6-C7-O8 61°; C6-C7-O8-C9 86°; C7-O8-C9-C10 87°; C2 on C3 equatorial; C7 on C6 equatorial; C20 on C19 axial; O8 on C9 axial; C13 on C12 equatorial; C15 on C16 equatorial,0.87
3,C5-C6-C7-O8 173°; C6-C7-O8-C9 177°; C7-O8-C9-C10 163°,2.70
4,C5-C6-C7-O8 172°; C6-C7-O8-C9 165°; C7-O8-C9-C10 71°,3.19

C1C[C@H]2CC[C@H](CO[C@H]3CC[C@H]4CCC[C@@H]4C3)C[C@@H]2C1

conformer,shape,energy above the lowest (kcal/mol)
1,C5-C6-C7-O8 62°; C6-C7-O8-C9 -176°; C7-O8-C9-C10 171°,0.00
2,C5-C6-C7-O8 177°; C6-C7-O8-C9 -174°; C7-O8-C9-C10 173°,0.04
3,C5-C6-C7-O8 174°; C6-C7-O8-C9 171°; C7-O8-C9-C10 76°,0.14
4,C5-C6-C7-O8 -59°; C6-C7-O8-C9 -173°; C7-O8-C9-C10 84°,0.40
5,C5-C6-C7-O8 52°; C6-C7-O8-C9 70°; C7-O8-C9-C10 75°,1.20

C1C[C@H]2CC[C@H](Sc3nn[nH]n3)C[C@@H]2C1

conformer,shape,energy above the lowest (kcal/mol)
1,C5-C6-S7-C8 73°; C6-S7-C8-N9 11°; C2 on C3 equatorial; S7 on C6 equatorial; C15 on C14 equatorial,0.00
2,C5-C6-S7-C8 164°; C6-S7-C8-N9 -11°; C2 on C3 equatorial; S7 on C6 equatorial; C15 on C14 equatorial,0.05
3,C5-C6-S7-C8 73°; C6-S7-C8-N9 -175°; C2 on C3 equatorial; S7 on C6 equatorial; C15 on C14 equatorial,0.52
4,C5-C6-S7-C8 164°; C6-S7-C8-N9 173°; C2 on C3 equatorial; S7 on C6 equatorial; C15 on C14 equatorial,0.58
5,C5-C6-S7-C8 -66°; C6-S7-C8-N9 1°; C2 on C3 equatorial; S7 on C6 equatorial; C15 on C14 equatorial,1.30

C1C[C@H]2CC[C@@H](Sc3nn[nH]n3)C[C@@H]2C1

conformer,shape,energy above the lowest (kcal/mol)
1,C5-C6-S7-C8 -76°; C6-S7-C8-N9 -6°; C2 on C3 equatorial; S7 on C6 axial; C15 on C14 equatorial,0.00
2,C5-C6-S7-C8 -161°; C6-S7-C8-N9 8°; C2 on C3 equatorial; S7 on C6 axial; C15 on C14 equatorial,0.08
3,C5-C6-S7-C8 -75°; C6-S7-C8-N9 174°; C2 on C3 equatorial; S7 on C6 axial; C15 on C14 equatorial,0.42
4,C5-C6-S7-C8 -162°; C6-S7-C8-N9 -173°; C2 on C3 equatorial; S7 on C6 axial; C15 on C14 equatorial,0.49
5,C5-C6-S7-C8 38°; C6-S7-C8-N9 92°; C2 on C3 equatorial; S7 on C6 axial; C15 on C14 equatorial,4.27